## Calculated vibrations of CO[C@@H]1Cc2cnncc2[C@H](CCO)[C@@]1(S)C=O, C12H16N2O3S (gas phase, harmonic)

Harmonic vibrations (cm^-1): 46, 63, 73, 87, 103, 114, 141, 161, 188, 193, 211, 219, 246, 262, 284, 309, 320, 331, 363, 396, 420, 442, 454, 470, 495, 521, 550, 612, 647, 669, 735, 772, 794, 845, 867, 894, 909, 933, 937, 958, 965, 1002, 1028, 1043, 1072, 1084, 1098, 1123, 1149, 1168, 1184, 1188, 1198, 1208, 1215, 1233, 1236, 1256, 1270, 1288, 1325, 1333, 1345, 1363, 1376, 1389, 1399, 1409, 1418, 1456, 1474, 1484, 1489, 1497, 1505, 1519, 1530, 1610, 1617, 1756, 2697, 2964, 3013, 3015, 3018, 3022, 3044, 3053, 3081, 3082, 3094, 3103, 3150, 3167, 3208, 3775
Zero-point energy: 716.7 kJ/mol
Entropy at 298.15 K (vibrations below 60 cm^-1 counted as 60): 557.1 J/(mol K)
Rotational constants (GHz): 0.442, 0.387, 0.252